A relaxed molecule, computed positions (Å). Atoms in the order of the SMILES, hydrogens last

{"atoms": ["C", "O", "C", "C", "F", "C", "P", "C", "C", "H", "H", "H", "H", "H", "H", "H", "H", "H", "H", "H", "H", "H", "H"],
 "positions": [[-1.093, -0.424, -3.318], [-0.628, 0.424, -2.291], [-1.479, 0.382, -1.17], [-0.871, 1.265, -0.101], [-1.75, 1.236, 0.986], [0.508, 0.835, 0.348], [0.609, -0.871, 1.058], [2.434, -0.929, 1.254], [0.149, -0.53, 2.802], [-0.393, -0.345, -4.145], [-2.088, -0.123, -3.657], [-1.136, -1.461, -2.977], [-1.575, -0.642, -0.792], [-2.477, 0.756, -1.422], [-0.845, 2.297, -0.454], [1.149, 0.848, -0.535], [0.904, 1.562, 1.061], [2.815, -0.05, 1.778], [2.908, -0.995, 0.276], [2.706, -1.82, 1.82], [0.362, -1.413, 3.404], [-0.915, -0.317, 2.866], [0.705, 0.318, 3.207]]}

Bonds of each atom but hydrogen, with their lengths:
C1: O2 1.411, H10 1.086, H11 1.093, H12 1.092
O2: C1 1.411, C3 1.408
C3: O2 1.408, C4 1.514, H13 1.096, H14 1.095
C4: C3 1.514, F5 1.398, C6 1.513, H15 1.091
F5: C4 1.398
C6: C4 1.513, P7 1.851, H16 1.091, H17 1.093
P7: C6 1.851, C8 1.836, C9 1.836
C8: P7 1.836, H18 1.092, H19 1.089, H20 1.090
C9: P7 1.836, H21 1.090, H22 1.087, H23 1.092

SMILES: COC[C@@H](F)CP(C)C